**Enthalpies of homolysis (computed, isolated molecules, 298.15 K, ±1.8 kJ/mol)**

**COCCO[SiH2]O**

bond,radicals formed,enthalpy of homolysis (kJ/mol)
C-O,[CH3] + [O]CCO[SiH2]O,355
C-O,C[O] + [CH2]CO[SiH2]O,374
C-C,[CH2]OC + [CH2]O[SiH2]O,366
C-O,[CH2]COC + [O][SiH2]O,417
O-Si,COCC[O] + O[SiH2],519
O-Si,COCCO[SiH2] + [OH],562
C-H,[CH2]OCCO[SiH2]O + [H],407
C-H,CO[CH]CO[SiH2]O + [H],403
C-H,COC[CH]O[SiH2]O + [H],400
Si-H,COCCO[SiH]O + [H],397
O-H,COCCO[SiH2][O] + [H],498

**COCCO[SiH2]S(C)(=O)=O**

bond,radicals formed,enthalpy of homolysis (kJ/mol)
C-O,[CH3] + CS(=O)(=O)[SiH2]OCC[O],356
C-O,C[O] + [CH2]CO[SiH2]S(C)(=O)=O,367
C-C,[CH2]OC + [CH2]O[SiH2]S(C)(=O)=O,365
C-O,[CH2]COC + CS(=O)(=O)[SiH2][O],397
O-Si,COCC[O] + CS(=O)(=O)[SiH2],492
S-Si,COCCO[SiH2] + C[S](=O)=O,282
C-S,COCCO[SiH2][S](=O)=O + [CH3],256
C-H,[CH2]OCCO[SiH2]S(C)(=O)=O + [H],407
C-H,CO[CH]CO[SiH2]S(C)(=O)=O + [H],392
C-H,COC[CH]O[SiH2]S(C)(=O)=O + [H],407
Si-H,COCCO[SiH]S(C)(=O)=O + [H],378
C-H,[CH2]S(=O)(=O)[SiH2]OCCOC + [H],435

**COCCO[SiH3]**

bond,radicals formed,enthalpy of homolysis (kJ/mol)
C-O,[CH3] + [O]CCO[SiH3],355
C-O,C[O] + [CH2]CO[SiH3],366
C-C,[CH2]OC + [CH2]O[SiH3],357
C-O,[CH2]COC + [O][SiH3],409
O-Si,COCC[O] + [SiH3],474
C-H,[CH2]OCCO[SiH3] + [H],405
C-H,CO[CH]CO[SiH3] + [H],399
C-H,COC[CH]O[SiH3] + [H],402
Si-H,COCCO[SiH2] + [H],387

**COC[SiH2]OC**

bond,radicals formed,enthalpy of homolysis (kJ/mol)
C-O,[CH3] + CO[SiH2]C[O],313
C-O,C[O] + [CH2][SiH2]OC,331
C-Si,[CH2]OC + CO[SiH2],343
O-Si,COC[SiH2] + C[O],482
C-O,COC[SiH2][O] + [CH3],380
C-H,[CH2]OC[SiH2]OC + [H],403
C-H,CO[CH][SiH2]OC + [H],374
Si-H,COC[SiH]OC + [H],393
C-H,[CH2]O[SiH2]COC + [H],405